Effects of one substituent, computed (gas phase, 298.15 K, ±0.019 eV)

**Bond dissociation enthalpy**

substituent,molecule,product,bond dissociation enthalpy (eV)
bromo,CC(Cl)CCBr,CC(Cl)[CH]CBr + [H],4.220
methylthio,CSCCC(C)Cl,CSC[CH]C(C)Cl + [H],4.234
H,CCC(C)Cl,C[CH]C(C)Cl + [H],4.241
methylsulfonyl,CC(Cl)CCS(C)(=O)=O,CC(Cl)[CH]CS(C)(=O)=O + [H],4.256
phenyl,CC(Cl)CCc1ccccc1,CC(Cl)[CH]Cc1ccccc1 + [H],4.276
aminomethyl,CC(Cl)CCCN,CC(Cl)[CH]CCN + [H],4.276
hydroxymethyl,CC(Cl)CCCO,CC(Cl)[CH]CCO + [H],4.277
hydroxy,CC(Cl)CCO,CC(Cl)[CH]CO + [H],4.290
trifluoromethyl,CC(Cl)CCC(F)(F)F,CC(Cl)[CH]CC(F)(F)F + [H],4.307
ethynyl,C#CCCC(C)Cl,C#CC[CH]C(C)Cl + [H],4.317
methoxy,COCCC(C)Cl,COC[CH]C(C)Cl + [H],4.323
nitro,CC(Cl)CC[N+](=O)[O-],CC(Cl)[CH]C[N+](=O)[O-] + [H],4.330

substituent,molecule,product,bond dissociation enthalpy (eV)
methylthio,CSc1c[nH]cn1,CSc1c[nH][c]n1 + [H],5.046
ethyl,CCc1c[nH]cn1,CCc1c[nH][c]n1 + [H],5.048
aminomethyl,NCc1c[nH]cn1,NCc1c[nH][c]n1 + [H],5.053
phenyl,c1ccc(-c2c[nH]cn2)cc1,[c]1nc(-c2ccccc2)c[nH]1 + [H],5.064
hydroxymethyl,OCc1c[nH]cn1,OCc1c[nH][c]n1 + [H],5.072
methoxy,COc1c[nH]cn1,COc1c[nH][c]n1 + [H],5.086
bromo,Brc1c[nH]cn1,Brc1c[nH][c]n1 + [H],5.097
acetoxy,CC(=O)Oc1c[nH]cn1,CC(=O)Oc1c[nH][c]n1 + [H],5.098
hydroxy,Oc1c[nH]cn1,Oc1c[nH][c]n1 + [H],5.102
fluoro,Fc1c[nH]cn1,Fc1c[nH][c]n1 + [H],5.108
cyano,N#Cc1c[nH]cn1,N#Cc1c[nH][c]n1 + [H],5.112
carboxy,O=C(O)c1c[nH]cn1,O=C(O)c1c[nH][c]n1 + [H],5.118

**Esterification with methanol with CO**

substituent,molecule,product,reaction enthalpy (eV)
H,CS(=O)(=O)NC(=O)O,COC(=O)NS(C)(=O)=O + O,-0.224
nitro,CS(=O)(=O)N(C(=O)O)[N+](=O)[O-],COC(=O)N([N+](=O)[O-])S(C)(=O)=O + O,-0.199
acetamido,CC(=O)NN(C(=O)O)S(C)(=O)=O,COC(=O)N(NC(C)=O)S(C)(=O)=O + O,-0.184
4-aminophenyl,CS(=O)(=O)N(C(=O)O)c1ccc(N)cc1,COC(=O)N(c1ccc(N)cc1)S(C)(=O)=O + O,-0.178
aminomethyl,CS(=O)(=O)N(CN)C(=O)O,COC(=O)N(CN)S(C)(=O)=O + O,-0.169
amino,CS(=O)(=O)N(N)C(=O)O,COC(=O)N(N)S(C)(=O)=O + O,-0.055